Calculated reaction enthalpies from bond strengths (isolated molecules, 298.15 K, bond dissociation enthalpies in kcal/mol, ±0.5 kcal/mol)

C=CCCOC(=O)OCN + O -> C=CCCOC(=O)O + NCO: ΔH 4.0 kcal/mol
  broken: C-O in C=CCCOC(=O)OCN 102.0, O-H in O 118.6
  formed: C-O in C=CCCOC(=O)O 111.9, O-H in NCO 104.7